## Conformers of C/N=C(/Cc1ccc(C#N)cc1)NC(C)=O (calculated, gas phase, atoms numbered as in the SMILES, hydrogens last, machine-learned potential, ±0.004 eV)

conformer: shape, ΔE (eV)
- 1: N2-C3-C4-C5 -107°; C3-C4-C5-C6 -119°; N2-C3-N13-C14 -165°; C3-N13-C14-C15 -176°, 0.000
- 2: N2-C3-C4-C5 108°; C3-C4-C5-C6 118°; N2-C3-N13-C14 164°; C3-N13-C14-C15 174°, 0.001
- 3: N2-C3-C4-C5 -106°; C3-C4-C5-C6 -119°; N2-C3-N13-C14 -166°; C3-N13-C14-C15 -179°, 0.002
- 4: N2-C3-C4-C5 -103°; C3-C4-C5-C6 -118°; N2-C3-N13-C14 -167°; C3-N13-C14-C15 179°, 0.004
- 5: N2-C3-C4-C5 -2°; C3-C4-C5-C6 -90°; N2-C3-N13-C14 -178°; C3-N13-C14-C15 178°, 0.096